**Conformers, calculated (isolated molecules, atoms numbered as in the SMILES, hydrogens last, ±0.004 eV)**

**CC(C)(C)C(O)(O)Cc1ccc(N)cc1**

| conformer | shape | relative energy (eV) |
| --- | --- | --- |
| 1 | C1-C2-C5-O6 174°; C2-C5-O6-H25 -71°; C2-C5-O7-H26 -171°; C2-C5-C8-C9 167°; C5-C8-C9-C10 83° | 0.000 |
| 2 | C1-C2-C5-O6 171°; C2-C5-O6-H25 179°; C2-C5-O7-H26 57°; C2-C5-C8-C9 60°; C5-C8-C9-C10 -118° | 0.137 |
| 3 | C1-C2-C5-O6 -173°; C2-C5-O6-H25 -169°; C2-C5-O7-H26 57°; C2-C5-C8-C9 -58°; C5-C8-C9-C10 -64° | 0.148 |

**CC(C)(C)C(O)(O)Cc1ccco1**

| conformer | shape | relative energy (eV) |
| --- | --- | --- |
| 1 | C1-C2-C5-O6 62°; C2-C5-O6-H23 70°; C2-C5-O7-H24 167°; C2-C5-C8-C9 179°; C5-C8-C9-C10 -114° | 0.000 |
| 2 | C1-C2-C5-O6 56°; C2-C5-O6-H23 -172°; C2-C5-O7-H24 161°; C2-C5-C8-C9 175°; C5-C8-C9-C10 -101° | 0.017 |
| 3 | C1-C2-C5-O6 66°; C2-C5-O6-H23 178°; C2-C5-O7-H24 -54°; C2-C5-C8-C9 -62°; C5-C8-C9-C10 -68° | 0.086 |
| 4 | C1-C2-C5-O6 52°; C2-C5-O6-H23 54°; C2-C5-O7-H24 -176°; C2-C5-C8-C9 55°; C5-C8-C9-C10 -119° | 0.132 |

**CC(C)(C)C(O)(O)Cc1cccs1**

| conformer | shape | relative energy (eV) |
| --- | --- | --- |
| 1 | C1-C2-C5-O6 177°; C2-C5-O6-H23 -168°; C2-C5-O7-H24 -74°; C2-C5-C8-C9 168°; C5-C8-C9-C10 -99° | 0.000 |
| 2 | C1-C2-C5-O6 51°; C2-C5-O6-H23 170°; C2-C5-O7-H24 -55°; C2-C5-C8-C9 62°; C5-C8-C9-C10 -121° | 0.110 |
| 3 | C1-C2-C5-O6 -52°; C2-C5-O6-H23 178°; C2-C5-O7-H24 -55°; C2-C5-C8-C9 -63°; C5-C8-C9-C10 -60° | 0.132 |
| 4 | C1-C2-C5-O6 60°; C2-C5-O6-H23 -158°; C2-C5-O7-H24 158°; C2-C5-C8-C9 -180°; C5-C8-C9-C10 -1° | 0.236 |

**CC(C)(C)C(O)(O)Cc1ccncc1**

| conformer | shape | relative energy (eV) |
| --- | --- | --- |
| 1 | C1-C2-C5-O6 64°; C2-C5-O6-H24 176°; C2-C5-O7-H25 68°; C2-C5-C8-C9 -170°; C5-C8-C9-C10 -84° | 0.000 |
| 2 | C1-C2-C5-O6 59°; C2-C5-O6-H24 176°; C2-C5-O7-H25 -176°; C2-C5-C8-C9 -180°; C5-C8-C9-C10 -89° | 0.088 |
| 3 | C1-C2-C5-O6 -66°; C2-C5-O6-H24 55°; C2-C5-O7-H25 -178°; C2-C5-C8-C9 61°; C5-C8-C9-C10 -119° | 0.119 |
| 4 | C1-C2-C5-O6 173°; C2-C5-O6-H24 166°; C2-C5-O7-H25 -54°; C2-C5-C8-C9 60°; C5-C8-C9-C10 -119° | 0.130 |

**CC(C)(C)CC(O)(O)[C@H]1CO1**

| conformer | shape | relative energy (eV) |
| --- | --- | --- |
| 1 | C1-C2-C5-C6 -164°; C2-C5-C6-O7 -47°; C5-C6-O7-H23 -164°; C5-C6-O8-H24 -65°; C5-C6-C9-C10 84°; hydrogen bond O7-H···O11 2.14 Å | 0.000 |
| 2 | C1-C2-C5-C6 172°; C2-C5-C6-O7 175°; C5-C6-O7-H23 -163°; C5-C6-O8-H24 -64°; C5-C6-C9-C10 76°; hydrogen bond O7-H···O11 2.08 Å | 0.030 |
| 3 | C1-C2-C5-C6 -52°; C2-C5-C6-O7 71°; C5-C6-O7-H23 176°; C5-C6-O8-H24 -159°; C5-C6-C9-C10 91°; hydrogen bond O8-H···O11 2.11 Å | 0.044 |
| 4 | C1-C2-C5-C6 -171°; C2-C5-C6-O7 -174°; C5-C6-O7-H23 -62°; C5-C6-O8-H24 -177°; C5-C6-C9-C10 97°; hydrogen bond O8-H···O11 2.23 Å | 0.046 |
| 5 | C1-C2-C5-C6 51°; C2-C5-C6-O7 173°; C5-C6-O7-H23 -157°; C5-C6-O8-H24 -169°; C5-C6-C9-C10 80°; hydrogen bond O7-H···O11 2.03 Å | 0.074 |

**CC(C)(C)CC(O)(O)Cc1ccccc1**

| conformer | shape | relative energy (eV) |
| --- | --- | --- |
| 1 | C1-C2-C5-C6 -167°; C2-C5-C6-O7 -160°; C5-C6-O7-H27 65°; C5-C6-O8-H28 176°; C5-C6-C9-C10 -172° | 0.000 |
| 2 | C1-C2-C5-C6 -166°; C2-C5-C6-O7 72°; C5-C6-O7-H27 170°; C5-C6-O8-H28 72°; C5-C6-C9-C10 -170° | 0.006 |
| 3 | C1-C2-C5-C6 43°; C2-C5-C6-O7 -71°; C5-C6-O7-H27 178°; C5-C6-O8-H28 62°; C5-C6-C9-C10 -177° | 0.016 |
| 4 | C1-C2-C5-C6 45°; C2-C5-C6-O7 46°; C5-C6-O7-H27 -175°; C5-C6-O8-H28 56°; C5-C6-C9-C10 -58° | 0.032 |
| 5 | C1-C2-C5-C6 -164°; C2-C5-C6-O7 -41°; C5-C6-O7-H27 -173°; C5-C6-O8-H28 52°; C5-C6-C9-C10 51° | 0.048 |